**Conformers of CN(C)[C@H]1Cc2sccc2CN1 (calculated, isolated molecules, atoms numbered as in the SMILES, hydrogens last, from a machine-learned potential, ±0.4 kJ/mol)**

conformer: shape, ΔE (kJ/mol)
1: C1-N2-C4-C5 51°, 0.00
2: C1-N2-C4-C5 73°, 2.97
3: C1-N2-C4-C5 173°, 7.88
4: C1-N2-C4-C5 -52°, 14.76
5: C1-N2-C4-C5 -67°, 16.22